Distorted molecules: calculated positions (nm), displacements from the relaxed shape (nm), forces (kJ/mol/nm, ±9) and work on the way back, half of force times distance (kJ/mol); atoms in the order of the SMILES, hydrogens last

## CN(C)CC(=O)OC(=O)Cc1ccc(F)cc1

31
positions, displacements, forces, work
C -0.1027 0.1861 0.1252 -0.0040 -0.0047 -0.0182 1116 2975 5521 59.5
N -0.0498 0.1537 0.0020 0.0015 0.0069 -0.0116 -1483 -3386 504 15.7
C -0.1688 0.0789 -0.0574 -0.0124 -0.0014 0.0039 3124 -524 -1384 21.7
C 0.0128 0.2549 -0.0790 0.0079 -0.0013 -0.0168 -10478 6338 13218 156.5
C 0.0861 0.2101 -0.1652 -0.0082 0.0038 0.0087 12055 -5864 -17836 138.2
O 0.1022 0.2578 -0.2858 -0.0014 0.0019 -0.0041 -850 -1893 5416 12.3
O 0.1666 0.0815 -0.1451 0.0039 -0.0070 0.0027 -1340 3559 26 15.0
C 0.2292 0.0702 -0.0146 0.0157 0.0035 0.0077 -4946 -15340 -13986 119.5
O 0.2378 0.1494 0.0531 -0.0074 -0.0055 0.0010 2779 14335 12881 43.3
C 0.2331 -0.0830 -0.0093 -0.0001 -0.0022 -0.0109 2692 274 2055 11.6
C 0.1054 -0.1539 0.0196 0.0029 0.0009 0.0044 -1278 -1707 -4803 13.2
C 0.0453 -0.1742 0.1396 0.0068 -0.0131 0.0007 -2099 522 963 10.2
C -0.0823 -0.2349 0.1593 -0.0001 -0.0066 0.0058 3223 -104 -7540 21.7
C -0.1371 -0.2878 0.0317 0.0007 0.0013 -0.0105 635 2362 8911 45.0
F -0.2466 -0.3480 0.0562 0.0078 0.0064 0.0007 -3307 -2063 -814 19.8
C -0.0831 -0.2689 -0.0845 -0.0058 0.0159 -0.0026 -1917 -2978 -3103 14.1
C 0.0347 -0.2172 -0.0977 -0.0088 -0.0004 -0.0032 6498 3094 -752 28.0
H -0.1813 0.2652 0.1312 -0.0018 0.0001 -0.0049 -295 -602 -650 -1.8
H -0.0301 0.2405 0.2035 -0.0141 0.0060 0.0043 -495 -1074 -1782 3.6
H -0.1343 0.1004 0.1910 0.0019 -0.0044 -0.0075 92 466 -1229 -3.7
H -0.1233 0.0539 -0.1571 -0.0057 0.0079 0.0001 -1171 -536 582 -1.2
H -0.2465 0.1520 -0.0727 -0.0042 0.0057 0.0073 -827 -112 144 -1.9
H -0.1926 -0.0148 0.0066 -0.0021 -0.0078 0.0124 308 1794 -1217 14.9
H -0.0725 0.3211 -0.1107 -0.0022 0.0004 -0.0012 1266 137 -392 1.1
H 0.0755 0.3089 0.0011 0.0088 -0.0087 -0.0021 -646 -182 -1196 0.8
H 0.2987 -0.0970 0.0765 0.0058 -0.0063 -0.0154 185 -480 310 0.3
H 0.2948 -0.1180 -0.0935 0.0050 0.0027 -0.0110 -867 -61 44 2.5
H 0.0755 -0.1168 0.2218 -0.0077 -0.0041 -0.0029 1080 422 1215 6.8
H -0.1251 -0.2327 0.2490 0.0077 0.0019 0.0002 -1896 -350 3093 7.3
H -0.1173 -0.3335 -0.1624 0.0066 0.0002 0.0037 -694 149 -722 3.6
H 0.0804 -0.2298 -0.2063 -0.0117 -0.0176 -0.0153 -463 826 2522 23.9

Sum of the work: 801.4 kJ/mol. Energy above the relaxed shape: 748.7 kJ/mol

## NCCOC(=O)CON=O

18
positions, displacements, forces, work
N -0.2854 -0.0507 -0.0426 0.0004 0.0013 -0.0050 -167 -1275 1716 5.2
C -0.1930 -0.1623 -0.0195 0.0018 0.0025 0.0023 -1598 -775 -1688 4.3
C -0.0745 -0.1212 0.0550 -0.0015 0.0010 -0.0005 1897 95 -244 1.3
O -0.0022 -0.0183 -0.0256 0.0025 0.0054 -0.0004 -1777 -1359 -146 5.9
C 0.1091 0.0253 0.0276 0.0006 0.0012 -0.0001 58 80 117 -0.1
O 0.1542 -0.0121 0.1315 -0.0020 -0.0011 -0.0005 552 -51 598 0.7
C 0.1651 0.1306 -0.0625 -0.0009 -0.0007 0.0000 829 -175 -197 0.3
O 0.2965 0.1653 -0.0241 -0.0009 -0.0006 0.0004 387 96 50 0.2
N 0.2884 0.2545 0.0861 -0.0014 -0.0011 -0.0021 1583 416 787 2.2
O 0.3967 0.2782 0.1309 0.0004 -0.0018 0.0026 -1737 -483 -900 1.1
H -0.3719 -0.0794 -0.0846 -0.0013 0.0017 -0.0006 4 -25 -241 0.0
H -0.2392 0.0165 -0.0955 0.0037 -0.0019 0.0006 520 1302 -1152 0.6
H -0.1627 -0.2087 -0.1167 0.0000 0.0012 -0.0004 48 176 617 0.0
H -0.2461 -0.2425 0.0353 -0.0010 -0.0003 -0.0009 317 454 -43 0.2
H -0.0973 -0.0753 0.1486 0.0031 0.0012 -0.0017 -167 215 633 0.7
H -0.0068 -0.2080 0.0698 -0.0015 -0.0025 -0.0040 -282 663 -6 0.6
H 0.1688 0.0940 -0.1647 -0.0020 -0.0010 0.0001 111 -14 32 0.1
H 0.1022 0.2165 -0.0604 0.0021 -0.0017 -0.0010 -576 663 64 1.2

Sum of the work: 24.4 kJ/mol. Energy above the relaxed shape: 24.6 kJ/mol